Relaxed molecules: calculated positions (Å); atoms in the order of the SMILES, hydrogens last

**NC(=O)[C@H]1C[C@H]1C1CC1**

{"atoms": ["N", "C", "O", "C", "C", "C", "C", "C", "C", "H", "H", "H", "H", "H", "H", "H", "H", "H", "H", "H"],
 "positions": [[-2.424, -1.774, -0.343], [-1.066, -1.638, -0.328], [-0.375, -1.993, -1.266], [-0.516, -1.046, 0.921], [0.958, -1.208, 1.186], [0.437, 0.137, 0.809], [0.762, 0.754, -0.504], [0.126, 2.068, -0.863], [1.59, 2.008, -0.517], [-2.846, -2.039, -1.215], [-2.989, -1.293, 0.33], [-1.182, -1.042, 1.773], [1.494, -1.748, 0.419], [1.265, -1.387, 2.204], [0.332, 0.851, 1.618], [0.918, 0.056, -1.313], [-0.539, 2.513, -0.138], [-0.146, 2.236, -1.894], [2.307, 2.135, -1.313], [1.893, 2.412, 0.437]]}

**C=C[C@H](O/C=C/COC)OC(F)(F)F**

{"atoms": ["C", "C", "C", "O", "C", "C", "C", "O", "C", "O", "C", "F", "F", "F", "H", "H", "H", "H", "H", "H", "H", "H", "H", "H", "H"],
 "positions": [[0.786, -0.37, 3.922], [0.118, -0.964, 2.939], [0.147, -0.451, 1.541], [-1.161, -0.235, 1.142], [-1.377, 0.517, 0.019], [-0.477, 1.068, -0.793], [-0.91, 1.906, -1.956], [-0.462, 1.398, -3.198], [-1.09, 0.181, -3.541], [0.673, -1.451, 0.634], [2.001, -1.494, 0.467], [2.506, -0.325, 0.043], [2.271, -2.412, -0.442], [2.661, -1.803, 1.585], [1.391, 0.508, 3.738], [0.752, -0.746, 4.932], [-0.489, -1.844, 3.102], [0.747, 0.457, 1.45], [-2.439, 0.636, -0.137], [0.586, 0.921, -0.667], [-2.003, 2.005, -1.958], [-0.479, 2.903, -1.886], [-0.851, -0.613, -2.83], [-2.177, 0.3, -3.582], [-0.722, -0.096, -4.525]]}

C3 [C@H]: H18, O4, O10 anticlockwise seen from C2
C5=C6 E: O4 and C7 on opposite sides

**CC(C)C=C=CCCCl**

{"atoms": ["C", "C", "C", "C", "C", "C", "C", "C", "Cl", "H", "H", "H", "H", "H", "H", "H", "H", "H", "H", "H", "H", "H"],
 "positions": [[-1.689, -0.004, 1.32], [-1.937, 0.353, -0.136], [-2.371, -0.874, -0.937], [-0.734, 0.986, -0.792], [0.422, 1.189, -0.212], [1.578, 1.372, 0.374], [2.695, 0.36, 0.394], [2.335, -0.911, -0.343], [3.695, -2.07, -0.292], [-0.896, -0.749, 1.402], [-1.388, 0.867, 1.899], [-2.591, -0.421, 1.767], [-2.748, 1.086, -0.181], [-3.286, -1.299, -0.524], [-2.554, -0.622, -1.98], [-1.594, -1.639, -0.904], [-0.847, 1.277, -1.833], [1.765, 2.311, 0.884], [3.591, 0.795, -0.052], [2.951, 0.119, 1.427], [1.48, -1.406, 0.107], [2.121, -0.719, -1.39]]}

**C=C[C@H](NC(C)=O)OC#N**

{"atoms": ["C", "C", "C", "N", "C", "C", "O", "O", "C", "N", "H", "H", "H", "H", "H", "H", "H", "H"],
 "positions": [[-2.196, -0.328, -1.351], [-1.625, -1.237, -0.566], [-0.532, -0.94, 0.409], [0.123, 0.284, 0.186], [0.703, 0.983, 1.231], [1.565, 2.142, 0.812], [0.514, 0.676, 2.385], [0.435, -2.085, 0.36], [1.142, -2.078, -0.716], [1.784, -2.041, -1.684], [-1.896, 0.71, -1.333], [-2.994, -0.606, -2.022], [-1.951, -2.268, -0.579], [-0.855, -0.978, 1.444], [0.404, 0.5, -0.756], [1.412, 2.962, 1.506], [1.362, 2.471, -0.204], [2.607, 1.831, 0.877]]}

C3 [C@H]: H14, N4, O8 anticlockwise seen from C2